**Reaction enthalpies from bond strengths, calculated (isolated molecules, 298.15 K, bond dissociation enthalpies in kcal/mol, ±0.5 kcal/mol)**

CSC1CCC(CC(C)=O)C1 + methane, C -> acetone, CC(C)=O + CSC1CCC(C)C1: ΔH 3.5 kcal/mol
  broken: C-C in CSC1CCC(CC(C)=O)C1 84.0, C-H in methane, C 104.7
  formed: C-C in acetone, CC(C)=O 84.2, C-H in CSC1CCC(C)C1 101.0